Effects of one substituent, computed (isolated molecules, 298.15 K, ±0.5 kcal/mol)

**Bond dissociation enthalpy**

substituent: molecule; product; bond dissociation enthalpy (kcal/mol)
- acetamido: CC(=O)NCC(=O)Nc1ccccc1; CC(=O)NCC(=O)Nc1c[c]ccc1 + [H]; 112.4
- carbamoyl: NC(=O)CC(=O)Nc1ccccc1; NC(=O)CC(=O)Nc1c[c]ccc1 + [H]; 112.5
- amino: NCC(=O)Nc1ccccc1; NCC(=O)Nc1c[c]ccc1 + [H]; 112.5
- acetyl: CC(=O)CC(=O)Nc1ccccc1; CC(=O)CC(=O)Nc1c[c]ccc1 + [H]; 112.5
- carboxy: O=C(O)CC(=O)Nc1ccccc1; O=C(O)CC(=O)Nc1c[c]ccc1 + [H]; 112.5
- formyl: O=CCC(=O)Nc1ccccc1; O=CCC(=O)Nc1c[c]ccc1 + [H]; 112.5
- benzyl: O=C(CCc1ccccc1)Nc1ccccc1; O=C(CCc1ccccc1)Nc1c[c]ccc1 + [H]; 112.5
- cyclopropyl: O=C(CC1CC1)Nc1ccccc1; O=C(CC1CC1)Nc1c[c]ccc1 + [H]; 112.5
- ethyl: CCCC(=O)Nc1ccccc1; CCCC(=O)Nc1c[c]ccc1 + [H]; 112.5
- vinyl: C=CCC(=O)Nc1ccccc1; C=CCC(=O)Nc1c[c]ccc1 + [H]; 112.5
- methyl: CCC(=O)Nc1ccccc1; CCC(=O)Nc1c[c]ccc1 + [H]; 112.5
- phenyl: O=C(Cc1ccccc1)Nc1ccccc1; O=C(Cc1ccccc1)Nc1c[c]ccc1 + [H]; 112.6
- isopropyl: CC(C)CC(=O)Nc1ccccc1; CC(C)CC(=O)Nc1c[c]ccc1 + [H]; 112.6
- acetoxy: CC(=O)OCC(=O)Nc1ccccc1; CC(=O)OCC(=O)Nc1c[c]ccc1 + [H]; 112.6
- methylthio: CSCC(=O)Nc1ccccc1; CSCC(=O)Nc1c[c]ccc1 + [H]; 112.6
- hydroxymethyl: O=C(CCO)Nc1ccccc1; O=C(CCO)Nc1c[c]ccc1 + [H]; 112.7
- fluoro: O=C(CF)Nc1ccccc1; O=C(CF)Nc1c[c]ccc1 + [H]; 112.7
- methylsulfonyl: CS(=O)(=O)CC(=O)Nc1ccccc1; CS(=O)(=O)CC(=O)Nc1c[c]ccc1 + [H]; 112.7
- trifluoromethyl: O=C(CC(F)(F)F)Nc1ccccc1; O=C(CC(F)(F)F)Nc1c[c]ccc1 + [H]; 112.7
- nitro: O=C(C[N+](=O)[O-])Nc1ccccc1; O=C(C[N+](=O)[O-])Nc1c[c]ccc1 + [H]; 112.8

- ethynyl: C#CC(O)CC=O; C#C[CH]CC=O + [OH]; 83.2
- isopropenyl: C=C(C)C(O)CC=O; C=C(C)[CH]CC=O + [OH]; 84.1
- 4-chlorophenyl: O=CCC(O)c1ccc(Cl)cc1; O=CC[CH]c1ccc(Cl)cc1 + [OH]; 85.0
- 4-methoxyphenyl: COc1ccc(C(O)CC=O)cc1; COc1ccc([CH]CC=O)cc1 + [OH]; 85.2
- acetyl: CC(=O)C(O)CC=O; CC(=O)[CH]CC=O + [OH]; 88.9
- methoxycarbonyl: COC(=O)C(O)CC=O; COC(=O)[CH]CC=O + [OH]; 90.3
- mercapto: O=CCC(O)S; O=CC[CH]S + [OH]; 90.6
- trimethylsilyl: C[Si](C)(C)C(O)CC=O; C[Si](C)(C)[CH]CC=O + [OH]; 90.8
- dimethylphosphino: CP(C)C(O)CC=O; CP(C)[CH]CC=O + [OH]; 91.4
- nitro: O=CCC(O)[N+](=O)[O-]; O=CC[CH][N+](=O)[O-] + [OH]; 95.5
- chloro: O=CCC(O)Cl; O=CC[CH]Cl + [OH]; 97.4
- methyl: CC(O)CC=O; C[CH]CC=O + [OH]; 97.4
- hydroxymethyl: O=CCC(O)CO; O=CC[CH]CO + [OH]; 97.6
- bromo: O=CCC(O)Br; O=CC[CH]Br + [OH]; 97.8
- carboxymethyl: O=CCC(O)CC(=O)O; O=CC[CH]CC(=O)O + [OH]; 97.9
- propargyl: C#CCC(O)CC=O; C#CC[CH]CC=O + [OH]; 98.6
- hydroxy: O=CCC(O)O; O=CC[CH]O + [OH]; 98.6
- aminomethyl: NCC(O)CC=O; NC[CH]CC=O + [OH]; 99.2
- acetoxy: CC(=O)OC(O)CC=O; CC(=O)O[CH]CC=O + [OH]; 102.4
- fluoro: O=CCC(O)F; O=CC[CH]F + [OH]; 105.6

**Deprotonation enthalpy**

substituent: molecule; product; deprotonation enthalpy (kcal/mol)
- nitro: COC(O)C(=O)OC[N+](=O)[O-]; COC(O)C(=O)O[CH-][N+](=O)[O-]; 344.2
- acetyl: COC(O)C(=O)OCC(C)=O; COC(O)C(=O)O[CH-]C(C)=O; 348.6
- formyl: COC(O)C(=O)OCC=O; COC(O)C(=O)O[CH-]C=O; 351.4
- methylsulfonyl: COC(O)C(=O)OCS(C)(=O)=O; COC(O)C(=O)O[CH-]S(C)(=O)=O; 356.1
- carboxy: COC(O)C(=O)OCC(=O)O; COC(O)C(=O)O[CH-]C(=O)O; 357.0
- cyano: COC(O)C(=O)OCC#N; COC(O)C(=O)O[CH-]C#N; 357.1
- methoxycarbonyl: COC(=O)COC(=O)C(O)OC; COC(=O)[CH-]OC(=O)C(O)OC; 360.3
- carbamoyl: COC(O)C(=O)OCC(N)=O; COC(O)C(=O)O[CH-]C(N)=O; 363.9